Computed reaction enthalpies from bond strengths (isolated molecules, 298.15 K, bond dissociation enthalpies in kJ/mol, machine-learned potential, ±2 kJ/mol)

C=C(C=CN(C)C)c1ccco1 + water (O) -> CN(C)C=CO + 2-vinylfuran (C=Cc1ccco1): ΔH 61.8 kJ/mol
  broken: C-C in C=C(C=CN(C)C)c1ccco1 457.9, O-H in water (O) 496.4
  formed: C-O in CN(C)C=CO 454.3, C-H in 2-vinylfuran (C=Cc1ccco1) 438.2